Electron affinities of radicals, computed (isolated molecules, 298.15 K, machine-learned potential, ±0.5 kcal/mol):

radical                   anion                      electron affinity (kcal/mol)
[CH2]C(=O)ON1CCC(F)CC1=O  [CH2-]C(=O)ON1CCC(F)CC1=O  52.1
CC(=O)ON1CCC(F)[CH]C1=O   CC(=O)ON1CCC(F)[CH-]C1=O   59.3